# Tautomers (calculated, isolated molecules, 298.15 K, ±2 kJ/mol)

tautomer A: tautomer B | ΔH (A to B) (kJ/mol) | ΔG (A to B) (kJ/mol) | B at equilibrium (%)
- C=CC1CC(NC(=C)O)CO1: C=CC1CC(NC(C)=O)CO1 | -111 | -111 | >99
- C=CC1CC(N=C(C)O)CO1: C=CC1CC(NC(C)=O)CO1 | -52 | -58 | >99
- COCC=COC=CO: COCC=COCC=O | -24 | -26 | >99
- CC(O)=C1COC(C(=N)O)C1: CC(=O)C1COC(C(N)=O)C1 | -98 | -96 | >99
- CC(=O)C1COC(C(=N)O)C1: CC(=O)C1COC(C(N)=O)C1 | -58 | -55 | >99
- C=C(O)C1COC(C(=N)O)C1: CC(=O)C1COC(C(N)=O)C1 | -100 | -106 | >99
- CC(=O)C1COC(=C(N)O)C1: CC(=O)C1COC(C(N)=O)C1 | -110 | -105 | >99
- O=C1OC(=[N+]([O-])O)CC1F: O=C1OC([N+](=O)[O-])CC1F | -75 | -72 | >99
- O=[N+]([O-])C1CC(F)=C(O)O1: O=C1OC([N+](=O)[O-])CC1F | -111 | -110 | >99
- [O-][NH+](O)c1cc(F)c(O)o1: O=C1OC([N+](=O)[O-])CC1F | -216 | -212 | >99
- [O-][N+](O)=C1CC(F)=C(O)O1: O=C1OC([N+](=O)[O-])CC1F | -172 | -170 | >99